Calculated bond lengths and angles (isolated molecules, atoms numbered as in the SMILES, hydrogens last)

COc1ccc(CC(=O)OO[N+](=O)[O-])cc1:

| bond | length (Å) |
| --- | --- |
| C1-O2 | 1.415 |
| O2-C3 | 1.357 |
| C3:C4 | 1.391 |
| C4:C5 | 1.395 |
| C5:C6 | 1.386 |
| C6-C7 | 1.511 |
| C7-C8 | 1.504 |
| C8=O9 | 1.188 |
| C8-O10 | 1.393 |
| O10-O11 | 1.406 |
| O11-N12 | 1.492 |
| N12=O13 | 1.187 |
| N12-O14 | 1.189 |
| C6:C15 | 1.398 |
| C15:C16 | 1.382 |
| C16:C3 | 1.397 |

| angle | value (degrees) |
| --- | --- |
| C1-O2-C3 | 117.0 |
| O2-C3-C4 | 124.5 |
| O2-C3-C16 | 115.7 |
| C4-C3-C16 | 119.8 |
| C3-C4-C5 | 119.4 |
| C4-C5-C6 | 121.3 |
| C5-C6-C7 | 120.9 |
| C5-C6-C15 | 118.7 |
| C7-C6-C15 | 120.3 |
| C6-C7-C8 | 109.2 |
| C7-C8-O9 | 128.4 |
| C7-C8-O10 | 108.0 |
| O9-C8-O10 | 123.6 |
| C8-O10-O11 | 110.6 |

O=C(Nc1ncc[nH]1)[C@@H](CC1NCCN1)[C@H]1CCCc2ocnc21:

| bond | length (Å) |
| --- | --- |
| O1=C2 | 1.233 |
| C2-N3 | 1.352 |
| N3-C4 | 1.389 |
| C4:N5 | 1.310 |
| N5:C6 | 1.380 |
| C6:C7 | 1.365 |
| C7:N8 | 1.379 |
| C2-C9 | 1.521 |
| C9-C10 | 1.540 |
| C10-C11 | 1.523 |
| C11-N12 | 1.455 |
| N12-C13 | 1.462 |
| C13-C14 | 1.528 |
| C14-N15 | 1.473 |
| C9-C16 | 1.547 |
| C16-C17 | 1.538 |
| C17-C18 | 1.530 |
| C18-C19 | 1.535 |
| C19-C20 | 1.479 |
| C20:O21 | 1.370 |
| O21:C22 | 1.350 |
| C22:N23 | 1.290 |
| N23:C24 | 1.395 |
| N8:C4 | 1.351 |
| N15-C11 | 1.492 |
| C24-C16 | 1.494 |
| C24:C20 | 1.348 |

| angle | value (degrees) |
| --- | --- |
| O1-C2-N3 | 122.5 |
| O1-C2-C9 | 120.4 |
| N3-C2-C9 | 117.1 |
| C2-N3-C4 | 124.6 |
| N3-C4-N5 | 123.3 |
| N3-C4-N8 | 123.5 |
| N5-C4-N8 | 113.2 |
| C4-N5-C6 | 104.2 |
| N5-C6-C7 | 110.8 |
| C6-C7-N8 | 105.4 |
| C7-N8-C4 | 106.4 |
| C2-C9-C10 | 111.5 |
| C2-C9-C16 | 114.2 |
| C10-C9-C16 | 113.1 |

C#Cc1csc(C)n1:

| bond | length (Å) |
| --- | --- |
| C1#C2 | 1.206 |
| C2-C3 | 1.425 |
| C3:C4 | 1.367 |
| C4:S5 | 1.707 |
| S5:C6 | 1.735 |
| C6-C7 | 1.492 |
| C6:N8 | 1.299 |
| N8:C3 | 1.381 |

| angle | value (degrees) |
| --- | --- |
| C1-C2-C3 | 179.4 |
| C2-C3-C4 | 124.5 |
| C2-C3-N8 | 120.2 |
| C4-C3-N8 | 115.3 |
| C3-C4-S5 | 109.8 |
| C4-S5-C6 | 89.7 |
| S5-C6-C7 | 121.7 |
| S5-C6-N8 | 114.4 |
| C7-C6-N8 | 123.9 |
| C6-N8-C3 | 110.8 |